## Reaction thermochemistry (calculated, isolated molecules, 298.15 K, from a machine-learned potential, ±0.8 kcal/mol)

reaction: type | ΔH (kcal/mol) | Gibbs energy of reaction (kcal/mol)
CC(=O)NCOc1cccc(C=O)c1 + C (methane) = CC (ethane) + O=CNCOc1cccc(C=O)c1: exchange of groups with methane | 9.6 | 9.3
CC(=O)NCOc1cccc(C=O)c1 + ClCl (chlorine) = CC(=O)NC(Cl)Oc1cccc(C=O)c1 + Cl (hydrogen chloride): chlorination of a saturated carbon | -28.5 | -28.0
CC(=O)NCOc1cccc(C=O)c1 + ClCl (chlorine) = O=Cc1cccc(OCNC(=O)CCl)c1 + Cl (hydrogen chloride): chlorination of a saturated carbon | -26.3 | -24.9
CC(=O)NCOc1cccc(C=O)c1 + CN (methylamine) = CN=Cc1cccc(OCNC(C)=O)c1 + O (water): imine formation with methylamine | -3.2 | -1.7